Enthalpies of homolysis of CC1CCCC(F)N1, calculated (gas phase, 298.15 K, ±0.02 eV)

bond: radicals formed | enthalpy of homolysis (eV)
C-C: methyl radical ([CH3]) + FC1CCC[CH]N1 | 3.703
C-H: C[C]1CCCC(F)N1 + hydrogen atom ([H]) | 4.019
C-H: CC1CCC[C](F)N1 + hydrogen atom ([H]) | 4.225
N-H: CC1CCCC(F)[N]1 + hydrogen atom ([H]) | 4.299
C-H: CC1C[CH]CC(F)N1 + hydrogen atom ([H]) | 4.320
C-H: CC1CC[CH]C(F)N1 + hydrogen atom ([H]) | 4.361
C-H: CC1[CH]CCC(F)N1 + hydrogen atom ([H]) | 4.367
C-H: [CH2]C1CCCC(F)N1 + hydrogen atom ([H]) | 4.436
C-F: CC1CCC[CH]N1 + fluorine atom ([F]) | 4.977